**Conformers, calculated (isolated molecules, atoms numbered as in the SMILES, hydrogens last, ±0.004 eV)**

**CO[C@@](O)(CO)CS(C)(=O)=O**

| conformer | shape | relative energy (eV) |
| --- | --- | --- |
| 1 | C1-O2-C3-O4 -55°; O2-C3-O4-H15 -76°; O2-C3-C5-O6 178°; C3-C5-O6-H18 56°; O2-C3-C7-S8 65°; hydrogen bond O4-H···O11 1.85 Å | 0.000 |
| 2 | C1-O2-C3-O4 -45°; O2-C3-O4-H15 125°; O2-C3-C5-O6 -144°; C3-C5-O6-H18 -77°; O2-C3-C7-S8 176°; hydrogen bond O4-H···O6 1.92 Å; hydrogen bond O6-H···O11 1.91 Å | 0.079 |
| 3 | C1-O2-C3-O4 47°; O2-C3-O4-H15 82°; O2-C3-C5-O6 -72°; C3-C5-O6-H18 73°; O2-C3-C7-S8 -60°; hydrogen bond O4-H···O6 2.05 Å | 0.129 |
| 4 | C1-O2-C3-O4 -46°; O2-C3-O4-H15 -69°; O2-C3-C5-O6 51°; C3-C5-O6-H18 -46°; O2-C3-C7-S8 58°; hydrogen bond O4-H···O11 1.90 Å; hydrogen bond O6-H···O2 2.28 Å | 0.142 |
| 5 | C1-O2-C3-O4 -62°; O2-C3-O4-H15 -166°; O2-C3-C5-O6 65°; C3-C5-O6-H18 88°; O2-C3-C7-S8 -174°; hydrogen bond O4-H···O10 2.05 Å; hydrogen bond O6-H···O11 2.11 Å | 0.151 |

**CC(C)C[C@@H](CN)c1ccco1**

| conformer | shape | relative energy (eV) |
| --- | --- | --- |
| 1 | C1-C2-C4-C5 175°; C2-C4-C5-C6 -178°; C4-C5-C6-N7 -176°; C5-C6-N7-H25 61°; C4-C5-C8-C9 -79° | 0.000 |
| 2 | C1-C2-C4-C5 177°; C2-C4-C5-C6 59°; C4-C5-C6-N7 -176°; C5-C6-N7-H25 -179°; C4-C5-C8-C9 120° | 0.014 |
| 3 | C1-C2-C4-C5 -62°; C2-C4-C5-C6 177°; C4-C5-C6-N7 59°; C5-C6-N7-H25 -64°; C4-C5-C8-C9 126° | 0.017 |
| 4 | C1-C2-C4-C5 177°; C2-C4-C5-C6 -177°; C4-C5-C6-N7 -173°; C5-C6-N7-H25 -173°; C4-C5-C8-C9 118° | 0.043 |
| 5 | C1-C2-C4-C5 -179°; C2-C4-C5-C6 56°; C4-C5-C6-N7 55°; C5-C6-N7-H25 -64°; C4-C5-C8-C9 122° | 0.046 |

**CS\C=C/C=C/C=C/SC**

| conformer | shape | relative energy (eV) |
| --- | --- | --- |
| 1 | C1-S2-C3-C4 -161°; C3-C4-C5-C6 -176°; C5-C6-C7-C8 -179°; C7-C8-S9-C10 153° | 0.000 |
| 2 | C1-S2-C3-C4 -167°; C3-C4-C5-C6 -178°; C5-C6-C7-C8 -180°; C7-C8-S9-C10 -151° | 0.000 |
| 3 | C1-S2-C3-C4 -180°; C3-C4-C5-C6 180°; C5-C6-C7-C8 180°; C7-C8-S9-C10 -179° | 0.011 |
| 4 | C1-S2-C3-C4 79°; C3-C4-C5-C6 -177°; C5-C6-C7-C8 -179°; C7-C8-S9-C10 173° | 0.095 |

**CS\C=C/C=C/C=C\SC**

| conformer | shape | relative energy (eV) |
| --- | --- | --- |
| 1 | C1-S2-C3-C4 165°; C3-C4-C5-C6 177°; C5-C6-C7-C8 178°; C7-C8-S9-C10 167° | 0.000 |
| 2 | C1-S2-C3-C4 174°; C3-C4-C5-C6 178°; C5-C6-C7-C8 177°; C7-C8-S9-C10 158° | 0.000 |
| 3 | C1-S2-C3-C4 179°; C3-C4-C5-C6 180°; C5-C6-C7-C8 180°; C7-C8-S9-C10 180° | 0.003 |
| 4 | C1-S2-C3-C4 161°; C3-C4-C5-C6 177°; C5-C6-C7-C8 176°; C7-C8-S9-C10 -71° | 0.090 |

**C#CCOC(=O)c1cccc(-c2ccccc2)c1**

| conformer | shape | relative energy (eV) |
| --- | --- | --- |
| 1 | C2-C3-O4-C5 178°; C3-O4-C5-O6 0°; O4-C5-C7-C8 179°; C10-C11-C12-C13 -38° | 0.000 |
| 2 | C2-C3-O4-C5 -180°; C3-O4-C5-O6 0°; O4-C5-C7-C8 0°; C10-C11-C12-C13 -142° | 0.000 |
| 3 | C2-C3-O4-C5 82°; C3-O4-C5-O6 3°; O4-C5-C7-C8 5°; C10-C11-C12-C13 -37° | 0.014 |
| 4 | C2-C3-O4-C5 -82°; C3-O4-C5-O6 -3°; O4-C5-C7-C8 176°; C10-C11-C12-C13 -39° | 0.014 |
| 5 | C2-C3-O4-C5 -83°; C3-O4-C5-O6 -3°; O4-C5-C7-C8 -4°; C10-C11-C12-C13 -37° | 0.015 |

**C[C@@H](Cc1ccccc1)O[N+](=O)[O-]**

| conformer | shape | relative energy (eV) |
| --- | --- | --- |
| 1 | C1-C2-C3-C4 -72°; C2-C3-C4-C5 103°; C1-C2-O10-N11 161°; C2-O10-N11-O12 176° | 0.000 |
| 2 | C1-C2-C3-C4 -66°; C2-C3-C4-C5 -74°; C1-C2-O10-N11 78°; C2-O10-N11-O12 -175° | 0.023 |
| 3 | C1-C2-C3-C4 -172°; C2-C3-C4-C5 86°; C1-C2-O10-N11 81°; C2-O10-N11-O12 3° | 0.024 |
| 4 | C1-C2-C3-C4 54°; C2-C3-C4-C5 81°; C1-C2-O10-N11 161°; C2-O10-N11-O12 -7° | 0.031 |
| 5 | C1-C2-C3-C4 175°; C2-C3-C4-C5 -102°; C1-C2-O10-N11 -68°; C2-O10-N11-O12 0° | 0.127 |